Vibrations of CC#CCOC, C5H8O (calculated, isolated molecules, harmonic):

Harmonic vibrations (cm^-1): 2, 88, 124, 196, 234, 312, 366, 398, 545, 769, 945, 1030, 1057, 1059, 1144, 1169, 1188, 1224, 1318, 1394, 1420, 1477, 1491, 1493, 1494, 1500, 1519, 2315, 3000, 3002, 3050, 3067, 3107, 3124, 3126, 3146
Zero-point energy: 3.217 eV
Entropy at 298.15 K (vibrations below 60 cm^-1 counted as 60): 361.5 J/(mol K)
Rotational constants (GHz): 9.113, 1.647, 1.470